# Vibrations of COc1cccc(CCN2CCC[C@H]3CCCCC[C@@H]32)c1, C19H29NO, calculated (gas phase, harmonic)

Vibrational wavenumbers, cm⁻¹: 13, 19, 45, 76, 82, 95, 118, 122, 162, 198, 213, 227, 252, 273, 286, 297, 325, 346, 351, 363, 390, 407, 438, 462, 463, 469, 502, 518, 535, 558, 563, 596, 655, 710, 750, 757, 776, 785, 800, 826, 846, 863, 872, 892, 897, 913, 949, 953, 969, 976, 986, 1000, 1012, 1019, 1023, 1046, 1051, 1068, 1086, 1094, 1104, 1106, 1118, 1144, 1149, 1151, 1167, 1177, 1183, 1198, 1203, 1213, 1223, 1231, 1246, 1256, 1277, 1289, 1297, 1303, 1311, 1314, 1322, 1334, 1339, 1356, 1360, 1361, 1372, 1376, 1385, 1389, 1392, 1396, 1399, 1408, 1412, 1420, 1468, 1484, 1486, 1489, 1491, 1492, 1494, 1497, 1506, 1506, 1508, 1513, 1517, 1520, 1532, 1644, 1650, 2880, 2916, 3000, 3010, 3018, 3019, 3020, 3024, 3027, 3032, 3035, 3040, 3050, 3054, 3062, 3064, 3068, 3070, 3073, 3080, 3086, 3086, 3087, 3106, 3157, 3175, 3191, 3194, 3209
Zero-point energy: 284.0 kcal/mol
Entropy at 298.15 K (vibrations below 60 cm^-1 counted as 60): 594.6 J/(mol K)
Rotational constants (GHz): 0.523, 0.150, 0.121